# Electron affinities of radicals (computed, gas phase, 298.15 K, ±2 kJ/mol)

radical	anion	electron affinity (kJ/mol)
O=CCC=C[CH]C(=O)O	O=CCC=C[CH-]C(=O)O	203.5
O=C[CH]C=CCC(=O)O	O=C[CH-]C=CCC(=O)O	261.6
[O]C(=O)CC=CCC=O	O=CCC=CCC(=O)[O-]	364.8